## Conformers, computed (isolated molecules, atoms numbered as in the SMILES, hydrogens last, ±0.1 kcal/mol)

### CCc1ccc2c(S)c[nH]c2c1

conformer: shape | energy above the lowest (kcal/mol)
- 1: C1-C2-C3-C4 -77°; C6-C7-S8-H20 76° | 0.00
- 2: C1-C2-C3-C4 -78°; C6-C7-S8-H20 -78° | 0.01
- 3: C1-C2-C3-C4 -76°; C6-C7-S8-H20 180° | 2.45
- 4: C1-C2-C3-C4 142°; C6-C7-S8-H20 -177° | 3.33

### CP(C)CSSCC1CC1

- 1: C1-P2-C4-S5 -53°; P2-C4-S5-S6 -94°; C4-S5-S6-C7 -93°; S5-S6-C7-C8 62°; S6-C7-C8-C9 147° | 0.00
- 2: C1-P2-C4-S5 -50°; P2-C4-S5-S6 -177°; C4-S5-S6-C7 92°; S5-S6-C7-C8 -60°; S6-C7-C8-C9 -76° | 0.25
- 3: C1-P2-C4-S5 -180°; P2-C4-S5-S6 -180°; C4-S5-S6-C7 -92°; S5-S6-C7-C8 71°; S6-C7-C8-C9 -162° | 0.52
- 4: C1-P2-C4-S5 -53°; P2-C4-S5-S6 180°; C4-S5-S6-C7 -86°; S5-S6-C7-C8 -69°; S6-C7-C8-C9 -153° | 0.55
- 5: C1-P2-C4-S5 -54°; P2-C4-S5-S6 -92°; C4-S5-S6-C7 -88°; S5-S6-C7-C8 179°; S6-C7-C8-C9 80° | 0.68

### CO[SiH2]OCN

- 1: C1-O2-Si3-O4 -67°; O2-Si3-O4-C5 -68°; Si3-O4-C5-N6 -160°; O4-C5-N6-H14 -60° | 0.00
- 2: C1-O2-Si3-O4 -64°; O2-Si3-O4-C5 101°; Si3-O4-C5-N6 -100°; O4-C5-N6-H14 64° | 0.83
- 3: C1-O2-Si3-O4 169°; O2-Si3-O4-C5 -63°; Si3-O4-C5-N6 -172°; O4-C5-N6-H14 58° | 1.15
- 4: C1-O2-Si3-O4 -180°; O2-Si3-O4-C5 180°; Si3-O4-C5-N6 -179°; O4-C5-N6-H14 59° | 3.16
- 5: C1-O2-Si3-O4 -63°; O2-Si3-O4-C5 -62°; Si3-O4-C5-N6 168°; O4-C5-N6-H14 -166° | 3.99

15
CO[SiH2]OCN conformer 1, 0.00 kcal/mol
C -1.901 -0.785 1.546
O -0.558 -0.394 1.776
Si 0.113 0.886 1.023
O 0.285 0.675 -0.585
C 1.199 -0.268 -1.161
N 1.501 0.025 -2.521
H -1.998 -1.292 0.586
H -2.572 0.077 1.558
H -2.195 -1.469 2.338
H 1.429 1.045 1.660
H -0.757 2.065 1.155
H 0.753 -1.260 -1.105
H 2.126 -0.264 -0.585
H 0.659 0.016 -3.080
H 1.914 0.943 -2.604

15
CO[SiH2]OCN conformer 2, 0.83 kcal/mol
C -0.753 1.235 1.571
O 0.110 0.189 1.971
Si 1.167 -0.516 0.951
O 0.456 -1.302 -0.285
C 0.315 -0.816 -1.622
N -0.968 -0.267 -1.926
H -1.614 0.837 1.031
H -0.238 1.961 0.936
H -1.107 1.746 2.463
H 2.035 0.528 0.357
H 1.893 -1.486 1.771
H 0.495 -1.665 -2.275
H 1.073 -0.054 -1.811
H -1.164 0.554 -1.372
H -1.699 -0.943 -1.760

15
CO[SiH2]OCN conformer 3, 1.15 kcal/mol
C 1.842 -0.180 -2.147
O 0.706 0.148 -1.367
Si -0.100 -0.962 -0.484
O -1.150 -0.195 0.485
C -0.751 0.717 1.519
N -1.844 1.111 2.341
H 1.560 -0.774 -3.018
H 2.577 -0.738 -1.562
H 2.296 0.745 -2.489
H 0.897 -1.727 0.300
H -0.895 -1.863 -1.331
H 0.004 0.234 2.141
H -0.319 1.601 1.053
H -2.274 0.304 2.770
H -2.549 1.579 1.790

15
CO[SiH2]OCN conformer 4, 3.16 kcal/mol
C -1.182 1.551 -2.403
O -1.005 0.542 -1.425
Si 0.174 0.630 -0.311
O 0.013 -0.713 0.587
C 0.865 -1.042 1.688
N 0.512 -2.283 2.290
H -0.294 1.655 -3.029
H -1.404 2.515 -1.941
H -2.020 1.263 -3.031
H 0.019 1.847 0.517
H 1.503 0.677 -0.962
H 1.895 -1.105 1.334
H 0.795 -0.256 2.440
H 0.567 -3.032 1.614
H -0.438 -2.250 2.632

### C=CCC(=C)C1CC1

- 1: C1-C2-C3-C4 117°; C2-C3-C4-C5 -8°; C3-C4-C6-C7 -156° | 0.00
- 2: C1-C2-C3-C4 -10°; C2-C3-C4-C5 111°; C3-C4-C6-C7 151° | 0.49
- 3: C1-C2-C3-C4 118°; C2-C3-C4-C5 -117°; C3-C4-C6-C7 82° | 0.55
- 4: C1-C2-C3-C4 116°; C2-C3-C4-C5 -9°; C3-C4-C6-C7 -149° | 0.74

### CN(C)[C@@H]1CNCC[C@]2(C=O)CNCC[C@H]12

- 1: C1-N2-C4-C5 -61°; C8-C9-C10-O11 -7°; C8 on C9 axial; C10 on C9 equatorial; C4 on C16 equatorial | 0.00
- 2: C1-N2-C4-C5 -158°; C8-C9-C10-O11 -10°; C8 on C9 axial; C10 on C9 equatorial; C4 on C16 equatorial | 0.01
- 3: C1-N2-C4-C5 -158°; C8-C9-C10-O11 157°; C8 on C9 axial; C10 on C9 equatorial; C4 on C16 equatorial | 0.68
- 4: C1-N2-C4-C5 41°; C8-C9-C10-O11 146°; C8 on C9 axial; C10 on C9 equatorial; C4 on C16 equatorial | 1.58
- 5: C1-N2-C4-C5 49°; C8-C9-C10-O11 -22°; C8 on C9 axial; C10 on C9 equatorial; C4 on C16 equatorial | 2.67

### CN(C)[C@@]1(B(O)O)CC[C@@H](CS[C@]23CCN[C@H]2CSC3)N1

- 1: C1-N2-C4-B5 69°; N2-C4-B5-O6 34°; C4-B5-O6-H28 -8°; C4-B5-O7-H29 -176°; C9-C10-C11-S12 -64°; hydrogen bond O6-H···N2 2.28 Å | 0.00
- 2: C1-N2-C4-B5 -71°; N2-C4-B5-O6 155°; C4-B5-O6-H28 175°; C4-B5-O7-H29 9°; C9-C10-C11-S12 64°; hydrogen bond O7-H···N2 2.20 Å | 2.70
- 3: C1-N2-C4-B5 72°; N2-C4-B5-O6 133°; C4-B5-O6-H28 176°; C4-B5-O7-H29 8°; C9-C10-C11-S12 -60° | 9.89
- 4: C1-N2-C4-B5 -176°; N2-C4-B5-O6 32°; C4-B5-O6-H28 174°; C4-B5-O7-H29 -174°; C9-C10-C11-S12 176° | 10.86
- 5: C1-N2-C4-B5 -54°; N2-C4-B5-O6 -72°; C4-B5-O6-H28 3°; C4-B5-O7-H29 0°; C9-C10-C11-S12 61° | 13.55